Computed conformers (gas phase, atoms numbered as in the SMILES, hydrogens last, ±0.1 kcal/mol):

CC(=O)CC(=O)NCc1ccc(Cl)cc1:

| conformer | shape | energy above the lowest (kcal/mol) |
| --- | --- | --- |
| 1 | C1-C2-C4-C5 -140°; C2-C4-C5-O6 143°; C4-C5-N7-C8 176°; C5-N7-C8-C9 -87°; N7-C8-C9-C10 78°; hydrogen bond N7-H···O3 1.97 Å | 0.00 |
| 2 | C1-C2-C4-C5 -146°; C2-C4-C5-O6 148°; C4-C5-N7-C8 177°; C5-N7-C8-C9 -85°; N7-C8-C9-C10 -95°; hydrogen bond N7-H···O3 1.95 Å | 0.00 |
| 3 | C1-C2-C4-C5 156°; C2-C4-C5-O6 -161°; C4-C5-N7-C8 177°; C5-N7-C8-C9 -91°; N7-C8-C9-C10 -103°; hydrogen bond N7-H···O3 1.93 Å | 0.18 |
| 4 | C1-C2-C4-C5 -160°; C2-C4-C5-O6 163°; C4-C5-N7-C8 -177°; C5-N7-C8-C9 88°; N7-C8-C9-C10 -80°; hydrogen bond N7-H···O3 1.93 Å | 0.20 |
| 5 | C1-C2-C4-C5 147°; C2-C4-C5-O6 -154°; C4-C5-N7-C8 177°; C5-N7-C8-C9 -89°; N7-C8-C9-C10 -100°; hydrogen bond N7-H···O3 1.96 Å | 0.20 |

O=C[C@H](/C=C/c1ccncc1)C(F)F:

| conformer | shape | energy above the lowest (kcal/mol) |
| --- | --- | --- |
| 1 | O1-C2-C3-C4 101°; C2-C3-C4-C5 -27°; C4-C5-C6-C7 165°; C2-C3-C12-F13 -66° | 0.00 |
| 2 | O1-C2-C3-C4 -6°; C2-C3-C4-C5 132°; C4-C5-C6-C7 -162°; C2-C3-C12-F13 -60° | 0.13 |
| 3 | O1-C2-C3-C4 -163°; C2-C3-C4-C5 117°; C4-C5-C6-C7 167°; C2-C3-C12-F13 66° | 0.37 |
| 4 | O1-C2-C3-C4 -108°; C2-C3-C4-C5 112°; C4-C5-C6-C7 -168°; C2-C3-C12-F13 -55° | 0.42 |
| 5 | O1-C2-C3-C4 -88°; C2-C3-C4-C5 -110°; C4-C5-C6-C7 175°; C2-C3-C12-F13 -62° | 1.21 |